Conformers of C#CC[C@@H](/C=C\C(=C)C)OC=C, calculated (isolated molecules, atoms numbered as in the SMILES, hydrogens last, ±0.4 kJ/mol)

conformer: shape | energy above the lowest (kJ/mol)
1: C2-C3-C4-C5 174°; C3-C4-C5-C6 -112°; C5-C6-C7-C8 46°; C3-C4-O10-C11 160°; C4-O10-C11-C12 0° | 0.0
2: C2-C3-C4-C5 176°; C3-C4-C5-C6 -93°; C5-C6-C7-C8 178°; C3-C4-O10-C11 164°; C4-O10-C11-C12 3° | 2.1
3: C2-C3-C4-C5 67°; C3-C4-C5-C6 -112°; C5-C6-C7-C8 179°; C3-C4-O10-C11 172°; C4-O10-C11-C12 -171° | 4.9
4: C2-C3-C4-C5 69°; C3-C4-C5-C6 -107°; C5-C6-C7-C8 176°; C3-C4-O10-C11 77°; C4-O10-C11-C12 -161° | 8.5
5: C2-C3-C4-C5 -55°; C3-C4-C5-C6 -109°; C5-C6-C7-C8 49°; C3-C4-O10-C11 74°; C4-O10-C11-C12 -159° | 12.0